Isomers of C14H16O4 (computed, isolated molecules, 298.15 K, ±0.3 kcal/mol):

isomer: relative enthalpy (kcal/mol)
C=CO[C@H](/C=C\c1ccc(OC)cc1)CC(=O)O: 1.2
C=CO[C@H](/C=C/c1ccc(OC)cc1)CC(=O)O: 0.0